Reaction energies, calculated (gas phase, 298.15 K, ±3 kJ/mol)

{"reaction": "C#Cc1ncc(OC)cn1 + nitric acid (O[N+](=O)[O-]) → C#Cc1ncc(OC)c([N+](=O)[O-])n1 + water (O)", "delta_h_kj_per_mol": -95.1, "gibbs_energy_of_reaction_kj_per_mol": -91.3}
{"reaction": "C#Cc1ncc(OC)cn1 + chlorine (ClCl) → C#Cc1ncc(OC)c(Cl)n1 + hydrogen chloride (Cl)", "delta_h_kj_per_mol": -122.5, "gibbs_energy_of_reaction_kj_per_mol": -120.2}
{"reaction": "CN(C)CC(=O)OCS(C)(=O)=O + chlorine (ClCl) → CN(C)C(Cl)C(=O)OCS(C)(=O)=O + hydrogen chloride (Cl)", "delta_h_kj_per_mol": -131.0, "gibbs_energy_of_reaction_kj_per_mol": -128.5}
{"reaction": "CN(C)CC(=O)OCS(C)(=O)=O + methane (C) → CCN(C)C + CS(=O)(=O)COC=O", "delta_h_kj_per_mol": 37.9, "gibbs_energy_of_reaction_kj_per_mol": 27.5}
{"reaction": "C#CCN=CCF + methane (C) → propyne (C#CC) + CN=CCF", "delta_h_kj_per_mol": -0.3, "gibbs_energy_of_reaction_kj_per_mol": -5.2}
{"reaction": "C#CCN=CCF + chlorine (ClCl) → C#CCN=CC(F)Cl + hydrogen chloride (Cl)", "delta_h_kj_per_mol": -125.5, "gibbs_energy_of_reaction_kj_per_mol": -122.4}
{"reaction": "CN(C)CC=CC(=O)CC(N)=O + water (O) → CN(C)CC(O)CC(=O)CC(N)=O", "delta_h_kj_per_mol": -51.0, "gibbs_energy_of_reaction_kj_per_mol": 2.3}
{"reaction": "CN(C)CC=CC(=O)CC(N)=O + hydrogen cyanide (C#N) → CN(C)CC=CC(O)(C#N)CC(N)=O", "delta_h_kj_per_mol": -41.6, "gibbs_energy_of_reaction_kj_per_mol": 11.4}
{"reaction": "CS(=O)(=O)c1nccc(C(N)=O)n1 + chlorine (ClCl) → CS(=O)(=O)c1nc(Cl)cc(C(N)=O)n1 + hydrogen chloride (Cl)", "delta_h_kj_per_mol": -122.9, "gibbs_energy_of_reaction_kj_per_mol": -120.6}
{"reaction": "CS(=O)(=O)c1nccc(C(N)=O)n1 + chlorine (ClCl) → CS(=O)(=O)c1ncc(Cl)c(C(N)=O)n1 + hydrogen chloride (Cl)", "delta_h_kj_per_mol": -90.8, "gibbs_energy_of_reaction_kj_per_mol": -88.5}
{"reaction": "ON=CCNC1CCC1 + hydrogen ([H][H]) → CCC(C)NCC=NO", "delta_h_kj_per_mol": -142.8, "gibbs_energy_of_reaction_kj_per_mol": -113.2}
{"reaction": "ON=CCNC1CCC1 + chlorine (ClCl) → ON=CCNC1CC(Cl)C1 + hydrogen chloride (Cl)", "delta_h_kj_per_mol": -132.7, "gibbs_energy_of_reaction_kj_per_mol": -129.8}
{"reaction": "COCSCC(N)=O + chlorine (ClCl) → COC(Cl)SCC(N)=O + hydrogen chloride (Cl)", "delta_h_kj_per_mol": -123.8, "gibbs_energy_of_reaction_kj_per_mol": -122.4}
{"reaction": "COCSCC(N)=O + methane (C) → acetamide (CC(N)=O) + COCSC", "delta_h_kj_per_mol": 15.1, "gibbs_energy_of_reaction_kj_per_mol": -2.9}
{"reaction": "O=C(CO)C1CO1 + hydrogen ([H][H]) → OCC(O)C1CO1", "delta_h_kj_per_mol": -69.8, "gibbs_energy_of_reaction_kj_per_mol": -30.7}
{"reaction": "O=C(CO)C1CO1 + methane (C) → ethanol (CCO) + formyloxirane (O=CC1CO1)", "delta_h_kj_per_mol": 43.8, "gibbs_energy_of_reaction_kj_per_mol": 33.7}